# Geometry and vibrations (computed, isolated molecules, Å, at the energy minimum)

## C[C@H](c1cnccn1)c1ccccc1CO, C13H14N2O

Frequencies (harmonic, cm-1): 43, 50, 70, 102, 141, 172, 220, 224, 262, 275, 291, 352, 399, 415, 453, 461, 517, 550, 595, 613, 627, 647, 666, 743, 769, 774, 794, 827, 854, 868, 890, 957, 967, 990, 993, 1001, 1010, 1041, 1057, 1066, 1074, 1080, 1098, 1139, 1178, 1188, 1198, 1207, 1232, 1246, 1262, 1293, 1323, 1334, 1353, 1367, 1379, 1419, 1437, 1482, 1487, 1504, 1510, 1513, 1528, 1533, 1582, 1625, 1628, 1653, 3000, 3045, 3080, 3095, 3122, 3130, 3171, 3177, 3182, 3191, 3196, 3200, 3206, 3607
Zero-point energy: 651.9 kJ/mol
Entropy at 298.15 K (vibrations below 60 cm^-1 counted as 60): 483.3 J/(mol K)
Rotational constants (GHz): 0.827, 0.407, 0.357

30
C[C@H](c1cnccn1)c1ccccc1CO C13H14N2O
C -2.0461 -0.9123 -1.5038
H -0.9768 -3.3302 -1.8362
C 1.0667 -3.0606 -1.2525
C 2.0152 -2.1548 -0.7925
H -2.1089 0.0365 -2.0473
C -0.2304 -2.6284 -1.4878
C -0.6064 -1.3002 -1.2786
C -1.2409 0.8570 2.8661
C 0.9609 2.0381 -1.2457
H 0.9060 1.8848 -2.3217
C 0.3549 -0.3850 -0.8257
O -2.7964 -0.8576 -0.3050
C -0.0801 1.2737 0.9486
C 0.0108 1.0702 -0.5468
C 0.8715 1.9603 1.7016
H 1.9968 1.8890 -0.9470
H -2.3064 -0.3258 0.3425
N 0.7834 2.0932 3.0263
H 1.3345 -4.0939 -1.4215
C 1.6552 -0.8312 -0.5816
H 2.3996 -0.1363 -0.2144
H -0.9934 1.2624 -0.9236
H 1.7274 2.4203 1.2284
H 0.6891 3.0711 -1.0296
H -2.1046 0.4141 3.3433
N -1.1449 0.7245 1.5459
H -2.5224 -1.6674 -2.1265
H 3.0287 -2.4761 -0.5975
H -0.3653 1.6301 4.6781
C -0.2778 1.5344 3.6046

## C[C@H](c1cnccn1)c1cnon1, C8H8N4O

Frequencies (harmonic, cm-1): 37, 43, 82, 158, 170, 235, 260, 298, 332, 409, 433, 549, 617, 638, 668, 712, 736, 788, 837, 870, 888, 896, 919, 959, 988, 995, 1013, 1037, 1039, 1068, 1094, 1101, 1180, 1195, 1202, 1245, 1312, 1328, 1370, 1409, 1432, 1442, 1464, 1503, 1507, 1513, 1581, 1609, 1626, 3047, 3080, 3130, 3137, 3177, 3180, 3198, 3287
Zero-point energy: 418.8 kJ/mol
Entropy at 298.15 K (vibrations below 60 cm^-1 counted as 60): 428.9 J/(mol K)
Rotational constants (GHz): 1.727, 0.499, 0.475

21
C[C@H](c1cnccn1)c1cnon1 C8H8N4O
C -2.0312 0.6127 1.4723
C 0.5481 -0.5594 -0.8239
C 1.7398 1.7088 -0.1504
H -3.1708 -0.5436 2.8900
C 1.7027 0.3191 -0.4574
H 0.9407 -1.5729 -0.9086
H -2.5072 1.5559 1.7051
H 0.9318 2.4144 -0.0891
O 3.7147 0.9220 -0.0703
H -0.4588 0.8749 -2.0918
N -1.8263 -1.7259 1.8623
C -0.5056 -0.5447 0.2565
H -0.3995 -2.6521 0.6952
H -0.8590 -0.8069 -2.4495
C -2.4005 -0.5541 2.1312
H 0.7089 -0.1502 -2.9436
N -1.0864 0.6259 0.5333
C -0.0527 -0.1321 -2.1664
N 2.9701 2.0593 0.0835
N 2.9205 -0.1420 -0.4035
C -0.8795 -1.7092 0.9250

## C[C@H](c1cncnc1)[C@H](COC[C@H]1CCCS1)c1cnnnc1, C16H21N5OS

Frequencies (harmonic, cm-1): 16, 19, 25, 30, 36, 43, 61, 70, 99, 112, 149, 175, 188, 204, 226, 246, 261, 272, 282, 314, 329, 363, 368, 406, 423, 445, 484, 514, 535, 552, 602, 620, 638, 672, 701, 720, 746, 749, 792, 819, 829, 863, 866, 892, 918, 928, 944, 952, 971, 977, 990, 994, 998, 1013, 1021, 1043, 1048, 1064, 1069, 1076, 1084, 1094, 1106, 1128, 1139, 1147, 1158, 1174, 1193, 1196, 1197, 1209, 1230, 1249, 1251, 1255, 1265, 1288, 1297, 1300, 1329, 1338, 1354, 1362, 1373, 1378, 1389, 1392, 1396, 1412, 1416, 1446, 1450, 1470, 1486, 1490, 1501, 1506, 1508, 1517, 1535, 1567, 1604, 1618, 1632, 2987, 2993, 3022, 3028, 3028, 3034, 3038, 3050, 3055, 3065, 3066, 3100, 3106, 3114, 3129, 3130, 3153, 3154, 3171, 3198, 3207
Zero-point energy: 951.2 kJ/mol
Entropy at 298.15 K (vibrations below 60 cm^-1 counted as 60): 648.2 J/(mol K)
Rotational constants (GHz): 0.411, 0.120, 0.105

44
C[C@H](c1cncnc1)[C@H](COC[C@H]1CCCS1)c1cnnnc1 C16H21N5OS
H 3.2885 1.1859 -0.3737
H -1.7200 -0.5339 2.0731
C -0.0452 0.6798 1.6412
C -2.1108 -2.7870 -1.0662
C 1.9800 2.2695 -1.7119
H -1.4795 -2.6989 3.0292
N -2.9087 -3.8446 -1.2186
C -2.1959 0.7864 -0.3800
C -0.8924 -0.5542 1.3558
H 2.8019 4.9642 -1.8388
H -3.9814 -1.0177 1.0832
H -1.4779 1.6037 -0.4117
O 0.9004 0.8396 0.6082
C -0.1283 -1.8305 1.5854
H 2.5293 3.2726 -3.5683
S 3.7580 3.5347 -0.1426
H -2.6882 0.7296 -1.3494
C 3.5167 4.1431 -1.8435
H -2.9547 1.0231 0.3674
N 1.2054 -4.1940 1.9868
H 1.6317 1.3155 -2.1056
H 1.5179 -1.4787 0.2281
N 1.6952 -3.3063 1.1369
H 2.2321 1.9301 1.7505
H 3.8002 2.2700 -2.8615
C 1.6996 1.9951 0.7952
H -1.1791 -2.8001 -1.6216
C -1.4968 -0.5355 -0.0682
H -4.6967 -4.6746 -0.6311
N -4.4607 -2.8524 0.2952
C 2.9826 2.9541 -2.6296
C -0.5676 -2.8130 2.4553
C -4.0436 -3.8198 -0.5228
C 1.0528 -2.1537 0.9321
H -0.6699 -0.6557 -0.7718
C -3.6435 -1.8074 0.4210
N 0.0854 -3.9615 2.6479
H 1.0692 2.8922 0.8177
H 0.4613 0.5696 2.6072
H 1.1080 2.9161 -1.5776
H -0.6882 1.5649 1.7021
C 2.6674 2.0823 -0.3621
H 4.4699 4.5076 -2.2181
C -2.4246 -1.7103 -0.2443

## C[C@H](c1cncnc1)[C@@H](COC[C@@H]1CCCS1)c1cnnnc1, C16H21N5OS

Frequencies (harmonic, cm-1): 18, 25, 34, 37, 46, 51, 60, 65, 97, 113, 156, 172, 209, 218, 238, 245, 262, 272, 282, 301, 314, 339, 371, 408, 456, 473, 495, 508, 530, 590, 619, 637, 645, 668, 675, 704, 716, 749, 792, 816, 833, 861, 873, 891, 913, 933, 941, 954, 960, 979, 985, 1002, 1003, 1021, 1031, 1035, 1041, 1046, 1066, 1073, 1077, 1094, 1098, 1118, 1133, 1152, 1162, 1180, 1192, 1198, 1199, 1213, 1235, 1249, 1256, 1271, 1272, 1284, 1294, 1311, 1324, 1330, 1351, 1359, 1370, 1379, 1389, 1393, 1400, 1416, 1421, 1442, 1451, 1474, 1488, 1490, 1506, 1506, 1508, 1510, 1529, 1568, 1605, 1618, 1632, 2975, 2988, 3020, 3022, 3032, 3039, 3049, 3054, 3055, 3059, 3064, 3099, 3110, 3114, 3127, 3127, 3153, 3159, 3173, 3193, 3200
Zero-point energy: 951.7 kJ/mol
Entropy at 298.15 K (vibrations below 60 cm^-1 counted as 60): 645.6 J/(mol K)
Rotational constants (GHz): 0.257, 0.220, 0.136

44
C[C@H](c1cncnc1)[C@@H](COC[C@@H]1CCCS1)c1cnnnc1 C16H21N5OS
N 0.9530 -4.5295 0.7971
C 2.1516 -0.3378 -2.7930
H 4.2325 -0.8326 -2.3896
C 3.5977 0.0445 -2.5149
C -0.8306 -0.4105 3.2073
H 1.2735 1.4623 -3.6197
N -1.6252 3.6429 0.7670
H -0.7113 1.5755 -2.2027
H -3.3939 4.6326 1.1210
S 2.1552 2.0152 -1.4638
H 4.4614 1.4792 -1.1025
N 1.5622 -3.3664 0.6186
H -2.3657 -1.2171 1.1023
C -1.5428 1.4057 1.6180
H -0.2053 -1.2951 3.3195
C 3.5624 0.8851 -1.2468
H 1.4228 -1.3305 0.4741
H -0.4683 0.3511 3.8954
H 3.9948 0.6419 -3.3367
H 0.2381 0.3034 1.4890
H -3.3590 0.8197 2.6309
C -1.0735 -3.4696 1.0012
C 0.8540 -2.2365 0.6300
H 3.4087 0.2590 -0.3681
C -2.8592 3.7037 1.2659
C -0.1354 0.6453 -2.2696
C 1.2995 0.9288 -2.6685
C -1.4404 -0.4272 -0.6368
C -0.9788 2.4897 0.9500
N -3.5062 2.7427 1.9244
C -0.5219 -2.2152 0.8174
H -2.1383 0.4160 -0.6762
H -2.1355 -3.6064 1.1648
H -1.8439 -0.6809 3.5069
C -0.7978 0.1049 1.7700
H 2.0232 -0.7861 -3.7784
C -2.8352 1.6016 2.0931
H 1.8180 -1.0615 -2.0481
H -1.8143 -1.2096 -1.3084
O -0.1511 -0.0183 -1.0250
H 0.0235 2.4189 0.5397
N -0.3504 -4.5935 0.9921
H -0.6002 0.0125 -3.0372
C -1.3479 -0.9580 0.7906

## C[C@H](c1cncnc1)c1cccc2ncccc12, C15H13N3

Frequencies (harmonic, cm-1): 24, 39, 56, 114, 160, 181, 185, 238, 277, 284, 312, 346, 406, 421, 446, 473, 518, 519, 542, 574, 610, 624, 638, 689, 729, 746, 758, 808, 816, 823, 847, 878, 926, 931, 967, 986, 996, 997, 1000, 1012, 1025, 1051, 1060, 1067, 1104, 1119, 1137, 1171, 1176, 1194, 1209, 1228, 1251, 1266, 1275, 1321, 1341, 1360, 1383, 1400, 1412, 1432, 1442, 1446, 1469, 1503, 1506, 1513, 1541, 1604, 1619, 1629, 1644, 1660, 3021, 3039, 3119, 3124, 3142, 3165, 3166, 3189, 3195, 3197, 3207, 3213, 3215
Zero-point energy: 654.6 kJ/mol
Entropy at 298.15 K (vibrations below 60 cm^-1 counted as 60): 489.9 J/(mol K)
Rotational constants (GHz): 0.703, 0.328, 0.269

31
C[C@H](c1cncnc1)c1cccc2ncccc12 C15H13N3
C 1.8812 -1.4297 -1.6494
H -0.2105 4.3500 -0.7003
C 0.5427 2.6490 -1.7728
C -0.1571 -2.9299 0.4688
C -0.1144 2.6053 0.5435
C -1.3770 -1.4847 -0.9282
H -1.1570 3.2549 3.5640
C -0.4631 1.3083 2.9236
C 0.2214 1.2285 0.6187
H -0.6243 0.8477 3.8873
C 0.0556 3.3035 -0.6768
N -1.2143 -3.7318 0.5983
H 2.1632 -2.4676 -1.4792
C 0.0281 0.5894 1.8674
C 0.7300 0.5591 -0.5391
H 1.2970 -1.3951 -2.5685
N -0.6027 3.3119 1.6023
C 1.0689 -0.9166 -0.4593
H 0.7403 -3.2241 1.0042
H 0.2569 -0.4593 1.9893
H 1.2655 0.7960 -2.5867
C -0.1708 -1.7694 -0.2961
H -1.4865 -0.5918 -1.5326
C 0.8796 1.2772 -1.7001
N -2.4506 -2.2699 -0.8230
C -0.7656 2.6736 2.7380
H 0.6759 3.1752 -2.7074
C -2.3079 -3.3551 -0.0633
H 2.7878 -0.8421 -1.7878
H 1.6811 -1.0660 0.4356
H -3.1733 -3.9968 0.0295

## C[C@H](c1cncnc1)c1cscc1C(=O)O, C11H10N2O2S

Frequencies (harmonic, cm-1): 26, 39, 57, 78, 150, 162, 164, 219, 243, 267, 292, 296, 369, 400, 407, 470, 522, 557, 575, 606, 611, 639, 673, 701, 739, 746, 767, 806, 826, 846, 889, 903, 926, 991, 994, 1010, 1042, 1062, 1086, 1102, 1136, 1176, 1190, 1196, 1210, 1222, 1256, 1321, 1326, 1372, 1388, 1412, 1437, 1446, 1471, 1490, 1503, 1511, 1569, 1607, 1630, 1788, 3036, 3074, 3115, 3124, 3156, 3171, 3192, 3252, 3262, 3780
Zero-point energy: 514.9 kJ/mol
Entropy at 298.15 K (vibrations below 60 cm^-1 counted as 60): 494.8 J/(mol K)
Rotational constants (GHz): 0.723, 0.369, 0.307

26
C[C@H](c1cncnc1)c1cscc1C(=O)O C11H10N2O2S
O -1.2662 0.9318 -1.9560
H 0.0691 -1.1001 1.9450
H 2.4379 0.1759 1.4885
O -2.0208 -0.9038 -2.9908
H 3.1244 0.7677 -0.0332
C 1.7589 -1.7572 -0.4521
H 2.6095 -1.7538 0.2080
H 2.3081 1.8786 1.0743
N -1.4480 -0.0066 2.8097
C -0.1821 0.7896 0.9404
H -0.8282 2.7126 0.2252
C 0.8957 -0.7285 -0.7070
C 0.0371 -2.4315 -2.0634
C -0.9743 1.9317 0.9618
H -2.9069 1.2839 3.4693
C -1.1596 -0.2489 -2.1843
C 0.9571 0.6238 -0.0407
H -2.6574 -0.2426 -3.2889
H 0.8220 1.3800 -0.8143
N -1.9453 2.1224 1.8557
C -0.4812 -0.1665 1.9033
C -0.1071 -1.1299 -1.6545
H -0.5810 -2.9609 -2.7677
C -2.1245 1.1389 2.7367
C 2.2917 0.8715 0.6616
S 1.3709 -3.1781 -1.3265